Enthalpies of homolysis (computed, isolated molecules, 298.15 K, some bonds left out, machine-learned potential, ±0.02 eV):

**CS(=O)(=O)N1CC(CO)CC1=O**

bond	radicals formed	enthalpy of homolysis (eV)
C-S	methyl radical ([CH3]) + O=C1CC(CO)CN1[S](=O)=O	3.409
N-S	C[S](=O)=O + O=C1CC(CO)C[N]1	3.361
C-C	CS(=O)(=O)N1C[CH]CC1=O + [CH2]O	3.723
C-O	[CH2]C1CC(=O)N(S(C)(=O)=O)C1 + hydroxyl radical ([OH])	4.114
C-H	[CH2]S(=O)(=O)N1CC(CO)CC1=O + hydrogen atom ([H])	4.561
C-H	CS(=O)(=O)N1[CH]C(CO)CC1=O + hydrogen atom ([H])	4.123
C-H	CS(=O)(=O)N1C[C](CO)CC1=O + hydrogen atom ([H])	4.276
C-H	CS(=O)(=O)N1CC([CH]O)CC1=O + hydrogen atom ([H])	4.164
O-H	CS(=O)(=O)N1CC(C[O])CC1=O + hydrogen atom ([H])	4.603
C-H	CS(=O)(=O)N1CC(CO)[CH]C1=O + hydrogen atom ([H])	4.168

**CS(=O)(=O)C1CCCC(C#N)N1**

bond	radicals formed	enthalpy of homolysis (eV)
C-S	methyl radical ([CH3]) + N#CC1CCCC([S](=O)=O)N1	2.974
C-S	C[S](=O)=O + N#CC1CCC[CH]N1	2.844
C-C	CS(=O)(=O)C1CCC[CH]N1 + [C]#N	4.820
C-H	[CH2]S(=O)(=O)C1CCCC(C#N)N1 + hydrogen atom ([H])	4.540
C-H	CS(=O)(=O)[C]1CCCC(C#N)N1 + hydrogen atom ([H])	3.869
C-H	CS(=O)(=O)C1[CH]CCC(C#N)N1 + hydrogen atom ([H])	4.366
C-H	CS(=O)(=O)C1C[CH]CC(C#N)N1 + hydrogen atom ([H])	4.315
C-H	CS(=O)(=O)C1CC[CH]C(C#N)N1 + hydrogen atom ([H])	4.371
N-H	CS(=O)(=O)C1CCCC(C#N)[N]1 + hydrogen atom ([H])	4.252